**Calculated electron affinities of radicals (gas phase, 298.15 K, from a machine-learned potential, ±0.02 eV)**

| radical | anion | electron affinity (eV) |
| --- | --- | --- |
| CS(=O)C(=N)CC[NH] | CS(=O)C(=N)CC[NH-] | 1.761 |
| [CH2]S(=O)C(=N)CCN | [CH2-]S(=O)C(=N)CCN | 2.236 |
| [CH2]S(=O)CC(=N)c1ccc(C(F)(F)F)cc1 | [CH2-]S(=O)CC(=N)c1ccc(C(F)(F)F)cc1 | 2.377 |
| C[Si](C)(C)C(=N)C[S] | C[Si](C)(C)C(=N)C[S-] | 2.510 |
| CS(=O)[CH]C(=N)c1ccc(C(F)(F)F)cc1 | CS(=O)[CH-]C(=N)c1ccc(C(F)(F)F)cc1 | 2.671 |
| CSC(=N)CB([O])O | CSC(=N)CB([O-])O | 3.401 |